A molecule relaxed and distorted, calculated positions (Å). Atoms in the order of the SMILES, hydrogens last

# CC(=O)NCC(=O)SCC=O

Relaxed:
atom x y z
C1 -1.561 2.571 -1.598
C2 -1.441 1.882 -0.265
O3 -2.399 1.479 0.362
N4 -0.159 1.705 0.186
C5 0.100 0.987 1.401
C6 0.351 -0.501 1.214
O7 0.592 -1.233 2.139
S8 0.267 -1.048 -0.478
C9 0.599 -2.798 -0.187
C10 2.086 -3.040 -0.122
O11 2.657 -3.830 -0.831
H12 -1.639 1.808 -2.373
H13 -0.707 3.207 -1.821
H14 -2.473 3.159 -1.608
H15 0.605 2.041 -0.367
H16 0.964 1.399 1.918
H17 -0.770 1.077 2.050
H18 0.162 -3.364 -1.004
H19 0.136 -3.066 0.764
H20 2.628 -2.432 0.620

268.1 kJ/mol higher:
atom x y z
C1 -1.561 2.571 -1.598
C2 -1.441 1.882 -0.265
O3 -2.399 1.479 0.362
N4 -0.159 1.705 0.186
C5 0.100 0.987 1.401
C6 0.351 -0.501 1.214
O7 0.592 -1.233 2.139
S8 0.267 -1.048 -0.478
C9 0.599 -2.798 -0.187
C10 1.922 -3.223 -0.345
O11 2.657 -3.830 -0.831
H12 -1.639 1.808 -2.373
H13 -0.707 3.207 -1.821
H14 -2.473 3.159 -1.608
H15 0.605 2.041 -0.367
H16 0.964 1.399 1.918
H17 -0.770 1.077 2.050
H18 0.162 -3.364 -1.004
H19 0.136 -3.066 0.764
H20 2.628 -2.432 0.620